# Acidities, calculated (isolated molecules, 298.15 K, from a machine-learned potential, ±1.9 kJ/mol)

## CS(=O)(=O)CC(F)=S

ion formed: atom, deprotonation enthalpy (kJ/mol)
CS(=O)(=O)[CH-]C(F)=S: C, 1344.2
[CH2-]S(=O)(=O)CC(F)=S: C, 1475.7

## CS(=O)CC(=S)S(C)=O

CS(=O)[CH-]C(=S)S(C)=O: C, 1325.6
[CH2-]S(=O)C(=S)CS(C)=O: C, 1480.7

## CSC(=S)CC=O

CSC(=S)[CH-]C=O: C, 1363.4